Acidities, calculated (isolated molecules, 298.15 K, ±0.7 kcal/mol)

CC(=O)c1cc(Br)ccc1CO:

ion formed: atom; deprotonation enthalpy (kcal/mol)
[CH2-]C(=O)c1cc(Br)ccc1CO: C; 345.9
CC(=O)c1cc(Br)ccc1C[O-]: O; 361.4

CC(=O)c1cc(C#N)cc2cc(P(C)CP(C)C)ccc12:

[CH2-]C(=O)c1cc(C#N)cc2cc(P(C)CP(C)C)ccc12: C; 348.6

CC(=O)c1cc(C#N)ccc1N=Cc1oncc1C(F)C(N)=O:

CC(=O)c1cc(C#N)ccc1N=Cc1oncc1[C-](F)C(N)=O: C; 326.8
CC(=O)c1cc(C#N)ccc1N=Cc1oncc1C(F)C([NH-])=O: N; 332.9
[CH2-]C(=O)c1cc(C#N)ccc1N=Cc1oncc1C(F)C(N)=O: C; 337.0

CC(=O)c1cc(C(N)=O)cs1:

CC(=O)c1cc(C([NH-])=O)cs1: N; 347.0
[CH2-]C(=O)c1cc(C(N)=O)cs1: C; 354.8

CC(=O)c1cc(C(O)C(F)(F)F)c(NO)cn1:

CC(=O)c1cc(C(O)C(F)(F)F)c([N-]O)cn1: N; 324.2
CC(=O)c1cc(C(O)C(F)(F)F)c(N[O-])cn1: O; 327.1
CC(=O)c1cc(C([O-])C(F)(F)F)c(NO)cn1: O; 332.5
[CH2-]C(=O)c1cc(C(O)C(F)(F)F)c(NO)cn1: C; 358.5

CC(=O)c1cc(C(O)c2cc3c(o2)CCOC3)ccc1C(F)F:

CC(=O)c1cc(C([O-])c2cc3c(o2)CCOC3)ccc1C(F)F: O; 350.7
[CH2-]C(=O)c1cc(C(O)c2cc3c(o2)CCOC3)ccc1C(F)F: C; 352.3

CC(=O)c1cc(C([N+](=O)[O-])C(F)(F)F)c(C(F)(F)S)cc1Cl:

CC(=O)c1cc(C([N+](=O)[O-])C(F)(F)F)c(C(F)(F)[S-])cc1Cl: S; 312.2
CC(=O)c1cc([C-]([N+](=O)[O-])C(F)(F)F)c(C(F)(F)S)cc1Cl: C; 319.0
[CH2-]C(=O)c1cc(C([N+](=O)[O-])C(F)(F)F)c(C(F)(F)S)cc1Cl: C; 347.6

CC(=O)c1cc(C=O)cc(N(N)C=NO)n1:

CC(=O)c1cc(C=O)cc(N(N)C=N[O-])n1: O; 343.1
[CH2-]C(=O)c1cc(C=O)cc(N(N)C=NO)n1: C; 355.2
CC(=O)c1cc(C=O)cc(N([NH-])C=NO)n1: N; 357.0